# Tautomers, computed (gas phase, 298.15 K, from a machine-learned potential, ±0.016 eV)

tautomer A: tautomer B; ΔH (A to B) (eV); ΔG (A to B) (eV)
- C=C(O)CC(O)CCl: CC(=O)CC(O)CCl; -0.489; -0.536
- CC(O)=CC(O)CCl: CC(=O)CC(O)CCl; -0.381; -0.417